Computed reaction enthalpies from bond strengths (gas phase, 298.15 K, bond dissociation enthalpies in kJ/mol, machine-learned potential, ±3 kJ/mol)

C#CCOC(=O)c1cccc(C(=O)OC)c1 + OO → C#CCOC(=O)c1cccc(O)c1 + COC(=O)O; broken C-C in C#CCOC(=O)c1cccc(C(=O)OC)c1 450.8, O-O in OO 209.5; formed C-O in C#CCOC(=O)c1cccc(O)c1 468.3, C-O in COC(=O)O 468.3; ΔH 660.3 - 936.6 = -276.3 kJ/mol